# Acidities (calculated, isolated molecules, 298.15 K, machine-learned potential, ±1.8 kJ/mol)

## O=CCC=NCCl

ion formed,atom,deprotonation enthalpy (kJ/mol)
O=C[CH-]C=NCCl,C,1391.2

## COC(=O)C(C)N

ion formed,atom,deprotonation enthalpy (kJ/mol)
COC(=O)[C-](C)N,C,1563.1
COC(=O)C(C)[NH-],N,1619.5

## CC(=O)CCCS

ion formed,atom,deprotonation enthalpy (kJ/mol)
CC(=O)CCC[S-],S,1457.6
CC(=O)[CH-]CCS,C,1504.5
[CH2-]C(=O)CCCS,C,1512.9

## C=Cc1ccn[nH]1

ion formed,atom,deprotonation enthalpy (kJ/mol)
C=Cc1ccn[n-]1,N,1460.1

## C=CC1CC1CC(=O)O

ion formed,atom,deprotonation enthalpy (kJ/mol)
C=CC1CC1CC(=O)[O-],O,1438.4
C=CC1CC1[CH-]C(=O)O,C,1524.4

## C=NOC(=O)COC

ion formed,atom,deprotonation enthalpy (kJ/mol)
C=NOC(=O)[CH-]OC,C,1528.6

## ONc1ccc[nH]1

ion formed,atom,deprotonation enthalpy (kJ/mol)
ONc1ccc[n-]1,N,1459.5
[O-]Nc1ccc[nH]1,O,1515.4
O[N-]c1ccc[nH]1,N,1524.5

## CC(=O)CBCCCl

ion formed,atom,deprotonation enthalpy (kJ/mol)
CC(=O)[CH-]BCCCl,C,1409.3

## CSc1ccc(S)nc1

ion formed,atom,deprotonation enthalpy (kJ/mol)
CSc1ccc([S-])nc1,S,1401.7